Conformers, calculated (isolated molecules, atoms numbered as in the SMILES, hydrogens last, ±0.4 kJ/mol):

**C#C[C@@H]1C[C@@H](OC)CS1**

| conformer | shape | ΔE (kJ/mol) |
| --- | --- | --- |
| 1 | C4-C5-O6-C7 -170° | 0.0 |
| 2 | C4-C5-O6-C7 -77° | 1.6 |
| 3 | C4-C5-O6-C7 -171° | 2.5 |
| 4 | C4-C5-O6-C7 -77° | 3.5 |
| 5 | C4-C5-O6-C7 48° | 12.8 |

**C#C[C@@H]1C[C@H](OC)CS1**

| conformer | shape | ΔE (kJ/mol) |
| --- | --- | --- |
| 1 | C4-C5-O6-C7 172° | 0.0 |
| 2 | C4-C5-O6-C7 74° | 1.2 |
| 3 | C4-C5-O6-C7 67° | 2.2 |
| 4 | C4-C5-O6-C7 170° | 5.0 |
| 5 | C4-C5-O6-C7 -49° | 9.4 |

**C#C[C@@H]1C[C@@H](O[C@@H]2CC[C@@H](Br)[C@@H](CN)N2)CC[C@@H]2[C@H]1C[C@@H]2SC**

| conformer | shape | ΔE (kJ/mol) |
| --- | --- | --- |
| 1 | C4-C5-O6-C7 -69°; C5-O6-C7-C8 -79°; C10-C12-C13-N14 -172°; C12-C13-N14-H38 47°; C20-C21-S22-C23 -38°; O6 on C7 axial; Br11 on C10 axial; C13 on C12 equatorial | 0.0 |
| 2 | C4-C5-O6-C7 -94°; C5-O6-C7-C8 -165°; C10-C12-C13-N14 -173°; C12-C13-N14-H38 -166°; C20-C21-S22-C23 70°; O6 on C7 axial; Br11 on C10 axial; C13 on C12 equatorial | 0.5 |
| 3 | C4-C5-O6-C7 -147°; C5-O6-C7-C8 -164°; C10-C12-C13-N14 -177°; C12-C13-N14-H38 -55°; C20-C21-S22-C23 177°; O6 on C7 equatorial; Br11 on C10 equatorial; C13 on C12 axial | 10.3 |
| 4 | C4-C5-O6-C7 -144°; C5-O6-C7-C8 -162°; C10-C12-C13-N14 -177°; C12-C13-N14-H38 -54°; C20-C21-S22-C23 70°; O6 on C7 equatorial; Br11 on C10 equatorial; C13 on C12 axial | 12.0 |
| 5 | C4-C5-O6-C7 -66°; C5-O6-C7-C8 -135°; C10-C12-C13-N14 -176°; C12-C13-N14-H38 -41°; C20-C21-S22-C23 72°; O6 on C7 equatorial; Br11 on C10 equatorial; C13 on C12 axial | 17.5 |

**C#C[C@@H]1C[C@@H](O[C@@H]2CC[C@H](Br)[C@@H](CN)N2)CC[C@H]2[C@@H]1C[C@H]2SC**

| conformer | shape | ΔE (kJ/mol) |
| --- | --- | --- |
| 1 | C4-C5-O6-C7 -80°; C5-O6-C7-C8 -150°; C10-C12-C13-N14 -171°; C12-C13-N14-H38 -171°; C20-C21-S22-C23 -178°; O6 on C7 equatorial; Br11 on C10 axial; C13 on C12 axial | 0.0 |
| 2 | C4-C5-O6-C7 -74°; C5-O6-C7-C8 -150°; C10-C12-C13-N14 -171°; C12-C13-N14-H38 65°; C20-C21-S22-C23 -174° | 0.6 |
| 3 | C4-C5-O6-C7 -176°; C5-O6-C7-C8 -177°; C10-C12-C13-N14 -68°; C12-C13-N14-H38 66°; C20-C21-S22-C23 -178°; O6 on C7 equatorial; Br11 on C10 axial; C13 on C12 axial | 2.3 |
| 4 | C4-C5-O6-C7 -107°; C5-O6-C7-C8 -168°; C10-C12-C13-N14 -174°; C12-C13-N14-H38 -50°; C20-C21-S22-C23 26°; O6 on C7 equatorial; Br11 on C10 axial; C13 on C12 axial | 6.5 |
| 5 | C4-C5-O6-C7 -180°; C5-O6-C7-C8 -178°; C10-C12-C13-N14 61°; C12-C13-N14-H38 -163°; C20-C21-S22-C23 -178°; O6 on C7 equatorial; Br11 on C10 axial; C13 on C12 axial | 7.4 |